**Conformers, computed (isolated molecules, atoms numbered as in the SMILES, hydrogens last, ±0.1 kcal/mol)**

CSc1cccc(-c2ccc(C)cc2)c1:

conformer	shape	ΔE (kcal/mol)
1	C1-S2-C3-C4 179°; C6-C7-C8-C9 -141°	0.00
2	C1-S2-C3-C4 -3°; C6-C7-C8-C9 -143°	0.10
3	C1-S2-C3-C4 -57°; C6-C7-C8-C9 -141°	1.02
4	C1-S2-C3-C4 -70°; C6-C7-C8-C9 141°	1.15

O=C(Cc1ccc(F)cc1)SCCl:

conformer	shape	ΔE (kcal/mol)
1	O1-C2-C3-C4 -83°; C2-C3-C4-C5 69°; O1-C2-S11-C12 5°; C2-S11-C12-Cl13 87°	0.00
2	O1-C2-C3-C4 -86°; C2-C3-C4-C5 -105°; O1-C2-S11-C12 5°; C2-S11-C12-Cl13 85°	0.02
3	O1-C2-C3-C4 -91°; C2-C3-C4-C5 -115°; O1-C2-S11-C12 5°; C2-S11-C12-Cl13 86°	0.04
4	O1-C2-C3-C4 -77°; C2-C3-C4-C5 72°; O1-C2-S11-C12 2°; C2-S11-C12-Cl13 -178°	1.48
5	O1-C2-C3-C4 -84°; C2-C3-C4-C5 -103°; O1-C2-S11-C12 3°; C2-S11-C12-Cl13 178°	1.50

CN(C)[C@H]1C[C@H](c2ccccc2)OC1=O:

conformer	shape	ΔE (kcal/mol)
1	C1-N2-C4-C5 -72°; C5-C6-C7-C8 -115°	0.00
2	C1-N2-C4-C5 54°; C5-C6-C7-C8 68°	0.43
3	C1-N2-C4-C5 70°; C5-C6-C7-C8 -84°	0.44
4	C1-N2-C4-C5 172°; C5-C6-C7-C8 102°	0.68
5	C1-N2-C4-C5 67°; C5-C6-C7-C8 -113°	1.14